**Proton affinities, computed (gas phase, 298.15 K, from a machine-learned potential, ±0.5 kcal/mol)**

C#CC1=NCCO1:

| ion formed | atom | proton affinity (kcal/mol) |
| --- | --- | --- |
| C#CC1=[NH+]CCO1 | N | 220.1 |
| C#CC1=NCC[OH+]1 | O | 179.9 |

CC(=O)CC1CNC1=O:

| ion formed | atom | proton affinity (kcal/mol) |
| --- | --- | --- |
| CC(=O)CC1CNC1=[OH+] | O | 218.7 |